# Calculated enthalpies of homolysis (isolated molecules, 298.15 K, machine-learned potential, ±0.5 kcal/mol)

## C=Cc1ccccc1CN

bond: radicals formed | enthalpy of homolysis (kcal/mol)
- C-C: [CH]=C (vinyl radical) + NCc1[c]cccc1 | 114.9
- C-H: C=Cc1cc[c]cc1CN + [H] (hydrogen atom) | 112.7
- C-H: C=Cc1c[c]ccc1CN + [H] (hydrogen atom) | 112.7
- C-H: C=Cc1ccc[c]c1CN + [H] (hydrogen atom) | 112.4
- C-H: C=Cc1[c]cccc1CN + [H] (hydrogen atom) | 112.2
- C-H: [CH]=Cc1ccccc1CN + [H] (hydrogen atom) | 110.9
- C-H: C=[C]c1ccccc1CN + [H] (hydrogen atom) | 101.3
- N-H: C=Cc1ccccc1C[NH] + [H] (hydrogen atom) | 100.4
- C-C: C=Cc1[c]cccc1 + [CH2]N | 93.9
- C-H: C=Cc1ccccc1[CH]N + [H] (hydrogen atom) | 80.6
- C-N: [CH2]c1ccccc1C=C + [NH2] (amino radical) | 73.3

## C=Cc1ccccc1CO

- C-C: [CH]=C (vinyl radical) + OCc1[c]cccc1 | 115.3
- C-H: C=Cc1cc[c]cc1CO + [H] (hydrogen atom) | 113.0
- C-H: C=Cc1c[c]ccc1CO + [H] (hydrogen atom) | 112.7
- C-H: C=Cc1ccc[c]c1CO + [H] (hydrogen atom) | 112.5
- C-H: C=Cc1[c]cccc1CO + [H] (hydrogen atom) | 112.2
- C-H: [CH]=Cc1ccccc1CO + [H] (hydrogen atom) | 110.9
- O-H: C=Cc1ccccc1C[O] + [H] (hydrogen atom) | 106.1
- C-H: C=[C]c1ccccc1CO + [H] (hydrogen atom) | 102.2
- C-C: C=Cc1[c]cccc1 + [CH2]O | 98.0
- C-H: C=Cc1ccccc1[CH]O + [H] (hydrogen atom) | 83.7
- C-O: [CH2]c1ccccc1C=C + [OH] (hydroxyl radical) | 81.6

## C=Cc1ccccc1N

- C-C: [CH]=C (vinyl radical) + Nc1[c]cccc1 | 116.0
- C-H: C=Cc1c[c]ccc1N + [H] (hydrogen atom) | 113.5
- C-H: C=Cc1ccc[c]c1N + [H] (hydrogen atom) | 113.1
- C-H: C=Cc1cc[c]cc1N + [H] (hydrogen atom) | 112.6
- C-H: C=Cc1[c]cccc1N + [H] (hydrogen atom) | 112.5
- C-H: [CH]=Cc1ccccc1N + [H] (hydrogen atom) | 111.5
- C-N: C=Cc1[c]cccc1 + [NH2] (amino radical) | 103.2
- C-H: C=[C]c1ccccc1N + [H] (hydrogen atom) | 100.9
- N-H: C=Cc1ccccc1[NH] + [H] (hydrogen atom) | 89.7

## C=Cc1ccccc1N(C)C

- C-C: [CH]=C (vinyl radical) + CN(C)c1[c]cccc1 | 113.4
- C-H: C=Cc1c[c]ccc1N(C)C + [H] (hydrogen atom) | 113.2
- C-H: C=Cc1cc[c]cc1N(C)C + [H] (hydrogen atom) | 112.3
- C-H: C=Cc1[c]cccc1N(C)C + [H] (hydrogen atom) | 112.1
- C-H: C=Cc1ccc[c]c1N(C)C + [H] (hydrogen atom) | 112.0
- C-H: [CH]=Cc1ccccc1N(C)C + [H] (hydrogen atom) | 111.8
- C-H: C=[C]c1ccccc1N(C)C + [H] (hydrogen atom) | 102.6
- C-N: C=Cc1[c]cccc1 + C[N]C | 92.9
- C-H: [CH2]N(C)c1ccccc1C=C + [H] (hydrogen atom) | 91.7
- C-N: C=Cc1ccccc1[N]C + [CH3] (methyl radical) | 68.4

## C=Cc1ccccc1O

- C-C: [CH]=C (vinyl radical) + Oc1[c]cccc1 | 115.9
- C-H: C=Cc1c[c]ccc1O + [H] (hydrogen atom) | 113.5
- C-H: C=Cc1ccc[c]c1O + [H] (hydrogen atom) | 113.2
- C-H: C=Cc1cc[c]cc1O + [H] (hydrogen atom) | 112.6
- C-H: C=Cc1[c]cccc1O + [H] (hydrogen atom) | 112.5
- C-H: [CH]=Cc1ccccc1O + [H] (hydrogen atom) | 110.8
- C-O: C=Cc1[c]cccc1 + [OH] (hydroxyl radical) | 110.4
- C-H: C=[C]c1ccccc1O + [H] (hydrogen atom) | 100.7
- O-H: C=Cc1ccccc1[O] + [H] (hydrogen atom) | 84.7

## C=Cc1ccccc1S

- C-C: [CH]=C (vinyl radical) + Sc1[c]cccc1 | 115.5
- C-H: C=Cc1c[c]ccc1S + [H] (hydrogen atom) | 113.1
- C-H: C=Cc1cc[c]cc1S + [H] (hydrogen atom) | 112.8
- C-H: C=Cc1ccc[c]c1S + [H] (hydrogen atom) | 112.6
- C-H: C=Cc1[c]cccc1S + [H] (hydrogen atom) | 112.3
- C-H: [CH]=Cc1ccccc1S + [H] (hydrogen atom) | 111.4
- C-H: C=[C]c1ccccc1S + [H] (hydrogen atom) | 101.2
- C-S: C=Cc1[c]cccc1 + [SH] (sulfanyl radical) | 86.7
- S-H: C=Cc1ccccc1[S] + [H] (hydrogen atom) | 80.2

## C=Cc1ccccc1S(C)(=O)=O

- C-C: [CH]=C (vinyl radical) + CS(=O)(=O)c1[c]cccc1 | 116.2
- C-H: C=Cc1ccc[c]c1S(C)(=O)=O + [H] (hydrogen atom) | 114.9
- C-H: C=Cc1cc[c]cc1S(C)(=O)=O + [H] (hydrogen atom) | 113.5
- C-H: C=Cc1c[c]ccc1S(C)(=O)=O + [H] (hydrogen atom) | 112.9
- C-H: C=Cc1[c]cccc1S(C)(=O)=O + [H] (hydrogen atom) | 112.8
- C-H: [CH]=Cc1ccccc1S(C)(=O)=O + [H] (hydrogen atom) | 111.2
- C-H: [CH2]S(=O)(=O)c1ccccc1C=C + [H] (hydrogen atom) | 104.5
- C-H: C=[C]c1ccccc1S(C)(=O)=O + [H] (hydrogen atom) | 102.7
- C-S: C=Cc1[c]cccc1 + C[S](=O)=O | 81.1
- C-S: C=Cc1ccccc1[S](=O)=O + [CH3] (methyl radical) | 72.6

## C=Cc1ccccc1[N+](=O)[O-]

- C-H: C=Cc1ccc[c]c1[N+](=O)[O-] + [H] (hydrogen atom) | 115.2
- C-C: [CH]=C (vinyl radical) + O=[N+]([O-])c1[c]cccc1 | 114.9
- C-H: C=Cc1cc[c]cc1[N+](=O)[O-] + [H] (hydrogen atom) | 113.8
- C-H: C=Cc1c[c]ccc1[N+](=O)[O-] + [H] (hydrogen atom) | 113.2
- C-H: C=Cc1[c]cccc1[N+](=O)[O-] + [H] (hydrogen atom) | 112.9
- C-H: [CH]=Cc1ccccc1[N+](=O)[O-] + [H] (hydrogen atom) | 111.2
- C-H: C=[C]c1ccccc1[N+](=O)[O-] + [H] (hydrogen atom) | 101.8
- C-N: C=Cc1[c]cccc1 + O=[N+][O-] | 69.3